Isomers (calculated, isolated molecules, 298.15 K)

C10H9N3O (±0.6 kcal/mol):

{"isomer": "O=C(Nc1ccccc1)c1c[nH]cn1", "relative_enthalpy_kcal_per_mol": 0.0}
{"isomer": "CC(=O)Nc1cccc2ncncc12", "relative_enthalpy_kcal_per_mol": 3.2}
{"isomer": "Nc1ccc2cncc(NC=O)c2c1", "relative_enthalpy_kcal_per_mol": 3.4}
{"isomer": "CC(=O)Nc1cc2ccccc2nn1", "relative_enthalpy_kcal_per_mol": 18.4}
{"isomer": "O=C(Cc1cc[nH]n1)c1cccnc1", "relative_enthalpy_kcal_per_mol": 30.6}
{"isomer": "O=C(Cn1cccn1)c1ccncc1", "relative_enthalpy_kcal_per_mol": 38.4}

C14H24ClN3O4 (±0.3 kcal/mol):

{"isomer": "CN[C@@H](OCCC(C)=O)[C@H](C)c1[nH]nc(OC)c1O[C@@H](C)Cl", "relative_enthalpy_kcal_per_mol": 0.0}
{"isomer": "CN[C@@H](OCCC(C)=O)[C@H](C)c1[nH]nc(OC)c1O[C@H](C)Cl", "relative_enthalpy_kcal_per_mol": 2.6}
{"isomer": "CN[C@@H](OCCC(C)=O)[C@@H](C)c1[nH]nc(OC)c1O[C@@H](C)Cl", "relative_enthalpy_kcal_per_mol": 2.8}
{"isomer": "CN[C@@H](OCCC(C)=O)[C@@H](C)c1[nH]nc(OC)c1O[C@H](C)Cl", "relative_enthalpy_kcal_per_mol": 4.6}

C8H9BO3 (±0.2 kcal/mol):

{"isomer": "OB(O)/C=C/C=C/c1ccco1", "relative_enthalpy_kcal_per_mol": 0.0}
{"isomer": "OB(O)/C=C\\C=C\\c1ccco1", "relative_enthalpy_kcal_per_mol": 1.6}
{"isomer": "OB(O)/C=C/C=C\\c1ccco1", "relative_enthalpy_kcal_per_mol": 2.1}
{"isomer": "OB(O)/C=C\\C=C/c1ccco1", "relative_enthalpy_kcal_per_mol": 3.9}

C14H14BrN5O3S (±1 kcal/mol):

{"isomer": "O=C(Oc1ncnnc1CO)[C@@]1(CBr)CCc2ncnc(S)c2C1", "relative_enthalpy_kcal_per_mol": 0.0}
{"isomer": "CNc1cc(OC)c(N(C)c2c(Br)noc2C#N)c(S)c1C(N)=O", "relative_enthalpy_kcal_per_mol": 37.4}

C9H15NO2 (±0.2 kcal/mol):

{"isomer": "C1C[C@@H]2O[C@@H]2[C@@H]2COCC[C@H]2N1", "relative_enthalpy_kcal_per_mol": 0.0}
{"isomer": "C1C[C@@H]2O[C@@H]2[C@H]2COCC[C@@H]2N1", "relative_enthalpy_kcal_per_mol": 2.2}
{"isomer": "C1C[C@@H]2O[C@@H]2[C@H]2COCC[C@H]2N1", "relative_enthalpy_kcal_per_mol": 4.2}
{"isomer": "C1C[C@@H]2O[C@@H]2[C@@H]2COCC[C@@H]2N1", "relative_enthalpy_kcal_per_mol": 5.4}

C4H10N2S (±0.3 kcal/mol):

{"isomer": "N[C@@]1(S)CCCN1", "relative_enthalpy_kcal_per_mol": 0.0}
{"isomer": "N[C@@H]1CCNCS1", "relative_enthalpy_kcal_per_mol": 1.6}
{"isomer": "CS[C@@H](N)[C@H]1CN1", "relative_enthalpy_kcal_per_mol": 25.8}

C14H21F3N6O (±1 kcal/mol):

{"isomer": "C[C@@H]1C[C@@H](OC(F)(F)F)C[C@@]2(/N=N/c3cc[nH]n3)CCCN[C@H]2N1", "relative_enthalpy_kcal_per_mol": 0.0}
{"isomer": "FC(F)(F)N1N[C@@H](Oc2[nH]nc3c2CCCCNC3)[C@@H]2NCC[C@@H]21", "relative_enthalpy_kcal_per_mol": 2.8}

C11H18O2 (±0.2 kcal/mol):

{"isomer": "COC(=O)[C@@H]1C=CCC[C@H]1C(C)C", "relative_enthalpy_kcal_per_mol": 0.0}
{"isomer": "COC(=O)[C@@H]1C=CCC[C@@H]1C(C)C", "relative_enthalpy_kcal_per_mol": 0.6}